Computed electron affinities of radicals (isolated molecules, 298.15 K, ±2 kJ/mol):

radical	anion	electron affinity (kJ/mol)
O=C1C[C]1c1ccc(C(F)(F)F)cc1	O=C1C[C-]1c1ccc(C(F)(F)F)cc1	256.9
O=C1C[C]1c1ccc(F)cc1	O=C1C[C-]1c1ccc(F)cc1	221.5